Reaction enthalpies from bond strengths, calculated (isolated molecules, 298.15 K, bond dissociation enthalpies in kcal/mol, ±0.6 kcal/mol)

CSCC(N)c1ccc(Cl)cc1 + C (methane) → CN (methylamine) + CSCCc1ccc(Cl)cc1: ΔH 8.5 kcal/mol
  broken: N-C in CSCC(N)c1ccc(Cl)cc1 74.9, C-H in C (methane) 104.7
  formed: N-C in CN (methylamine) 84.2, C-H in CSCCc1ccc(Cl)cc1 86.9